**Computed torsional energies of O=C1OC[C@@H]1c1ccco1 (gas phase, the rest relaxed at each angle, atoms numbered as in the SMILES, hydrogens last, ±0.1 kcal/mol)**

C4-C5-C6-C7 angle (degrees): energy (kcal/mol)
- -120: 0.3
- -60: 1.0
- 0: 1.3
- 60: 3.4
- 120: 0.3
- 180: 1.3